# Tautomers, calculated (gas phase, 298.15 K, ±0.011 to 0.02 eV)

tautomer A	tautomer B	ΔH (A to B) (eV)	ΔG (A to B) (eV)	B at equilibrium (%)
CN(C)NC(=N)O	CN(C)NC(N)=O	-0.678	-0.684	>99
CN(C)N=C(N)O	CN(C)NC(N)=O	-0.457	-0.464	>99
CN=C(O)NCC#N	CNC(=O)NCC#N	-0.713	-0.724	>99
CNC(O)=NCC#N	CNC(=O)NCC#N	-0.639	-0.660	>99
CN=C(O)NCC(=O)O	CNC(=O)NCC(=O)O	-0.697	-0.731	>99
CN=C(O)NC=C(O)O	CNC(=O)NCC(=O)O	-1.551	-1.600	>99
CNC(O)=NC=C(O)O	CNC(=O)NCC(=O)O	-1.542	-1.554	>99
CNC(=O)NC=C(O)O	CNC(=O)NCC(=O)O	-0.885	-0.926	>99
CNC(O)=NCO	CNC(=O)NCO	-0.690	-0.695	>99
CN=C(O)NCO	CNC(=O)NCO	-0.722	-0.740	>99
CNC(O)=NCc1ccccc1	CNC(=O)NCc1ccccc1	-0.677	-0.697	>99
CN=C(O)NCc1ccccc1	CNC(=O)NCc1ccccc1	-0.719	-0.744	>99
CNC(O)=NF	CNC(=O)NF	-0.314	-0.352	>99
CN=C(O)NF	CNC(=O)NF	-0.772	-0.773	>99
CNC(=N)O	CNC(N)=O	-0.619	-0.631	>99
CN=C(N)O	CNC(N)=O	-0.634	-0.649	>99
COC(O)=NC(=O)NC1CO1	COC(=O)NC(=O)NC1CO1	-0.488	-0.516	>99
COC(=O)N=C(O)NC1CO1	COC(=O)NC(=O)NC1CO1	-0.486	-0.513	>99
COC(O)=NC(O)=NC1CO1	COC(=O)NC(=O)NC1CO1	-1.050	-1.108	>99
COC(=O)NC(O)=NC1CO1	COC(=O)NC(=O)NC1CO1	-0.653	-0.668	>99